# Acidities, calculated (gas phase, 298.15 K, machine-learned potential, ±0.5 kcal/mol)

## NC(=O)N1CCCC1=O

| ion formed | atom | deprotonation enthalpy (kcal/mol) |
| --- | --- | --- |
| NC(=O)N1CC[CH-]C1=O | C | 359.8 |
| [NH-]C(=O)N1CCCC1=O | N | 360.6 |

## NC1CC(=O)N(C(=O)O)C1

| ion formed | atom | deprotonation enthalpy (kcal/mol) |
| --- | --- | --- |
| NC1CC(=O)N(C(=O)[O-])C1 | O | 341.1 |
| NC1[CH-]C(=O)N(C(=O)O)C1 | C | 345.6 |
| [NH-]C1CC(=O)N(C(=O)O)C1 | N | 373.2 |

## NC1CC(=O)N(C2CC2)C1

| ion formed | atom | deprotonation enthalpy (kcal/mol) |
| --- | --- | --- |
| NC1[CH-]C(=O)N(C2CC2)C1 | C | 369.2 |
| [NH-]C1CC(=O)N(C2CC2)C1 | N | 383.3 |

## NC1CC(=O)N(S)C1

| ion formed | atom | deprotonation enthalpy (kcal/mol) |
| --- | --- | --- |
| NC1CC(=O)N([S-])C1 | S | 338.8 |
| NC1[CH-]C(=O)N(S)C1 | C | 362.2 |
| [NH-]C1CC(=O)N(S)C1 | N | 379.6 |

## NC1CC(=O)N([N+](=O)[O-])C1

| ion formed | atom | deprotonation enthalpy (kcal/mol) |
| --- | --- | --- |
| NC1[CH-]C(=O)N([N+](=O)[O-])C1 | C | 348.2 |
| [NH-]C1CC(=O)N([N+](=O)[O-])C1 | N | 371.5 |

## NCC1CC(=O)N(C(=O)O)C1

| ion formed | atom | deprotonation enthalpy (kcal/mol) |
| --- | --- | --- |
| NCC1CC(=O)N(C(=O)[O-])C1 | O | 341.0 |
| NCC1[CH-]C(=O)N(C(=O)O)C1 | C | 345.0 |
| [NH-]CC1CC(=O)N(C(=O)O)C1 | N | 375.8 |

## NCC1CC(=O)N(C(F)(F)F)C1

| ion formed | atom | deprotonation enthalpy (kcal/mol) |
| --- | --- | --- |
| NCC1[CH-]C(=O)N(C(F)(F)F)C1 | C | 356.2 |
| [NH-]CC1CC(=O)N(C(F)(F)F)C1 | N | 379.4 |

## NCC1CC(=O)N(C(N)=O)C1

| ion formed | atom | deprotonation enthalpy (kcal/mol) |
| --- | --- | --- |
| NCC1[CH-]C(=O)N(C(N)=O)C1 | C | 355.1 |
| [NH-]C(=O)N1CC(CN)CC1=O | N | 359.3 |
| [NH-]CC1CC(=O)N(C(N)=O)C1 | N | 381.3 |

## NCC1CC(=O)N(C=O)C1

| ion formed | atom | deprotonation enthalpy (kcal/mol) |
| --- | --- | --- |
| NCC1[CH-]C(=O)N(C=O)C1 | C | 352.3 |
| [NH-]CC1CC(=O)N(C=O)C1 | N | 378.7 |

## NCC1CC(=O)N(CN)C1

| ion formed | atom | deprotonation enthalpy (kcal/mol) |
| --- | --- | --- |
| NCC1[CH-]C(=O)N(CN)C1 | C | 369.4 |
| [NH-]CN1CC(CN)CC1=O | N | 381.7 |
| [NH-]CC1CC(=O)N(CN)C1 | N | 384.9 |

## NCC1CC(=O)N(CO)C1

| ion formed | atom | deprotonation enthalpy (kcal/mol) |
| --- | --- | --- |
| NCC1CC(=O)N(C[O-])C1 | O | 363.1 |
| NCC1[CH-]C(=O)N(CO)C1 | C | 364.7 |

## NCC1CC(=O)N(F)C1

| ion formed | atom | deprotonation enthalpy (kcal/mol) |
| --- | --- | --- |
| NCC1[CH-]C(=O)N(F)C1 | C | 356.0 |
| [NH-]CC1CC(=O)N(F)C1 | N | 379.5 |